## Calculated reaction thermochemistry (isolated molecules, 298.15 K, from a machine-learned potential, ±3 kJ/mol)

reaction,type,reaction enthalpy (kJ/mol)
CSC1CCC(F)C(S)C1 + ClCl (chlorine) ⇌ CSC1CC(S)C(F)C(Cl)C1 + Cl (hydrogen chloride),chlorination of a saturated carbon,-117.2
CSC1CCC(F)C(S)C1 + OO (hydrogen peroxide) ⇌ CS(=O)C1CCC(F)C(S)C1 + O (water),oxidation of the sulfur atom with hydrogen peroxide,-215.6
CSC1CCC(F)C(S)C1 + ClCl (chlorine) ⇌ CSC1CCC(F)C(S)C1Cl + Cl (hydrogen chloride),chlorination of a saturated carbon,-115.4